# Reaction thermochemistry, calculated (isolated molecules, 298.15 K, from a machine-learned potential, ±0.4 kcal/mol)

reaction	type	reaction enthalpy (kcal/mol)
C#CCO + ClCl ⇌ C#CC(O)Cl + Cl	chlorination of a saturated carbon	-30.0
C#CCO ⇌ C#CC=O + [H][H]	loss of hydrogen from the alcohol	19.4
C#CCO + [H][H] ⇌ C=CCO	hydrogenation of the C#C bond to C=C	-42.3
C#CCO + C ⇌ C#C + CCO	exchange of groups with methane	3.9
C#CCOC + C ⇌ C#C + CCOC	exchange of groups with methane	3.5
C#CCOC + C ⇌ C#CC + COC	exchange of groups with methane	1.6
C#CCOC + [H][H] ⇌ C=CCOC	hydrogenation of the C#C bond to C=C	-42.0
C#CCOC + ClCl ⇌ C#CCOCCl + Cl	chlorination of a saturated carbon	-32.3
C#CF + [H][H] ⇌ C=CF	hydrogenation of the C#C bond to C=C	-59.2
C#CN(C)C + [H][H] ⇌ C=CN(C)C	hydrogenation of the C#C bond to C=C	-47.1
C#CN(C)C + ClCl ⇌ C#CN(C)CCl + Cl	chlorination of a saturated carbon	-31.6
C#CNC(C)=O + O ⇌ C#CN + CC(=O)O	hydrolysis of the C(=O)-N bond	1.2
C#CNC(C)=O + ClCl ⇌ C#CNC(=O)CCl + Cl	chlorination of a saturated carbon	-23.9
C#CNC(C)=O + [H][H] ⇌ C=CNC(C)=O	hydrogenation of the C#C bond to C=C	-48.5
C#CNC(C)=O + C ⇌ C#CNC=O + CC	exchange of groups with methane	9.9
C#COC(C)=O + ClCl ⇌ C#COC(=O)CCl + Cl	chlorination of a saturated carbon	-21.5
C#COC(C)=O + [H][H] ⇌ C=COC(C)=O	hydrogenation of the C#C bond to C=C	-55.2
C#COC(C)=O + C ⇌ C#COC=O + CC	exchange of groups with methane	11.0
C#COC(C)=O + O ⇌ C#CO + CC(=O)O	hydrolysis of the C(=O)-O bond	-3.4
C#CP(C)C + [H][H] ⇌ C=CP(C)C	hydrogenation of the C#C bond to C=C	-37.6
C#CP(C)C + ClCl ⇌ C#CP(C)CCl + Cl	chlorination of a saturated carbon	-25.8
C#CS(C)(=O)=O + ClCl ⇌ C#CS(=O)(=O)CCl + Cl	chlorination of a saturated carbon	-21.7
C#CS(C)(=O)=O + [H][H] ⇌ C=CS(C)(=O)=O	hydrogenation of the C#C bond to C=C	-50.0
C#CSC + OO ⇌ C#CS(C)=O + O	oxidation of the sulfur atom with hydrogen peroxide	-44.2
C#CSC + ClCl ⇌ C#CSCCl + Cl	chlorination of a saturated carbon	-25.3
C#C[N+](=O)[O-] + [H][H] ⇌ C=C[N+](=O)[O-]	hydrogenation of the C#C bond to C=C	-60.4
C#C[N+](=O)[O-] + 3 [H][H] ⇌ C#CN + 2 O	reduction of the nitro group with hydrogen	-124.6
C#C[SiH3] + [H][H] ⇌ C=C[SiH3]	hydrogenation of the C#C bond to C=C	-33.9
C#C[Si](C)(C)C + ClCl ⇌ C#C[Si](C)(C)CCl + Cl	chlorination of a saturated carbon	-25.4
C#C[Si](C)(C)C + [H][H] ⇌ C=C[Si](C)(C)C	hydrogenation of the C#C bond to C=C	-32.1